Computed conformers of NC(=O)c1ccc(CO)nn1 (isolated molecules, atoms numbered as in the SMILES, hydrogens last, ±0.1 kcal/mol)

conformer,shape,relative energy (kcal/mol)
1,H12-N1-C2-O3 1°; N1-C2-C4-C5 -179°; C6-C7-C8-O9 180°; C7-C8-O9-H18 0°; hydrogen bond O9-H···N10 1.99 Å,0.00
2,H12-N1-C2-O3 -1°; N1-C2-C4-C5 180°; C6-C7-C8-O9 0°; C7-C8-O9-H18 179°,1.26
3,H12-N1-C2-O3 0°; N1-C2-C4-C5 -180°; C6-C7-C8-O9 73°; C7-C8-O9-H18 66°,1.74

18
NC(=O)c1ccc(CO)nn1 conformer 1, 0.00 kcal/mol
N -2.08 -1.77 2.11
C -2.32 -0.87 1.14
O -3.43 -0.48 0.81
C -1.09 -0.33 0.46
C -1.24 0.62 -0.55
C -0.08 1.08 -1.14
C 1.13 0.54 -0.69
C 2.45 0.97 -1.27
O 3.54 0.31 -0.67
N 1.19 -0.37 0.28
N 0.08 -0.81 0.85
H -2.85 -2.17 2.61
H -1.13 -2.03 2.31
H -2.22 0.96 -0.82
H -0.09 1.82 -1.93
H 2.44 0.77 -2.34
H 2.55 2.05 -1.14
H 3.16 -0.28 -0.01

18
NC(=O)c1ccc(CO)nn1 conformer 2, 1.26 kcal/mol
N 1.81 2.36 -2.03
C 1.27 2.40 -0.80
O 1.29 3.37 -0.06
C 0.60 1.12 -0.37
C 0.01 1.05 0.88
C -0.60 -0.14 1.22
C -0.56 -1.16 0.26
C -1.17 -2.51 0.50
O -1.75 -2.53 1.79
N 0.03 -1.03 -0.93
N 0.61 0.12 -1.24
H 2.26 3.18 -2.39
H 1.73 1.52 -2.58
H 0.04 1.91 1.54
H -1.09 -0.31 2.16
H -1.92 -2.69 -0.28
H -0.39 -3.27 0.40
H -2.15 -3.39 1.93

18
NC(=O)c1ccc(CO)nn1 conformer 3, 1.74 kcal/mol
N 0.27 -3.12 -1.60
C -0.74 -2.25 -1.43
O -1.89 -2.43 -1.80
C -0.36 -0.98 -0.72
C -1.33 -0.00 -0.48
C -0.92 1.13 0.17
C 0.43 1.22 0.53
C 0.95 2.40 1.29
O 0.52 2.38 2.65
N 1.31 0.25 0.28
N 0.91 -0.85 -0.35
H 0.09 -3.99 -2.06
H 1.19 -2.88 -1.26
H -2.35 -0.18 -0.82
H -1.60 1.94 0.41
H 2.04 2.41 1.22
H 0.56 3.33 0.88
H 0.93 1.62 3.07